Calculated conformers (gas phase, atoms numbered as in the SMILES, hydrogens last, ±0.1 kcal/mol)

**O=C1NC(=O)[C@@H](C2CC2)[C@@H]1OC(F)(F)F**

conformer,shape,ΔE (kcal/mol)
1,C4-C6-C7-C8 -87°; C6-C10-O11-C12 133°; C10-O11-C12-F13 -61°,0.00
2,C4-C6-C7-C8 34°; C6-C10-O11-C12 125°; C10-O11-C12-F13 178°,0.18
3,C4-C6-C7-C8 -152°; C6-C10-O11-C12 95°; C10-O11-C12-F13 61°,0.56
4,C4-C6-C7-C8 83°; C6-C10-O11-C12 94°; C10-O11-C12-F13 -60°,1.00

**CO[C@@H]1[C@@H](CN)C[C@H](C)[C@]1(/C=N\O)S(=O)(=O)Nc1nnon1**

conformer,shape,ΔE (kcal/mol)
1,C1-O2-C3-C4 -149°; C3-C4-C5-N6 -172°; C4-C5-N6-H30 178°; C8-C10-C11-N12 64°; C11-N12-O13-H39 -179°; hydrogen bond N17-H···O2 2.06 Å,0.00
2,C1-O2-C3-C4 -68°; C3-C4-C5-N6 65°; C4-C5-N6-H30 -54°; C8-C10-C11-N12 63°; C11-N12-O13-H39 -179°; hydrogen bond N17-H···O2 1.97 Å,0.92
3,C1-O2-C3-C4 -76°; C3-C4-C5-N6 -60°; C4-C5-N6-H30 -56°; C8-C10-C11-N12 65°; C11-N12-O13-H39 -178°; hydrogen bond N17-H···O2 1.95 Å,2.14
4,C1-O2-C3-C4 -84°; C3-C4-C5-N6 -62°; C4-C5-N6-H30 170°; C8-C10-C11-N12 148°; C11-N12-O13-H39 179°; hydrogen bond N17-H···O2 1.82 Å,3.62

**CO[C@@H]1[C@H](CN)C[C@@H](C)[C@@]1(/C=N/O)S(=O)(=O)Nc1nnon1**

conformer,shape,ΔE (kcal/mol)
1,C1-O2-C3-C4 -131°; C3-C4-C5-N6 58°; C4-C5-N6-H30 66°; C8-C10-C11-N12 118°; C11-N12-O13-H39 -179°; hydrogen bond N17-H···N12 1.98 Å,0.00
2,C1-O2-C3-C4 -70°; C3-C4-C5-N6 97°; C4-C5-N6-H30 -170°; C8-C10-C11-N12 11°; C11-N12-O13-H39 -179°,0.34
3,C1-O2-C3-C4 -135°; C3-C4-C5-N6 -61°; C4-C5-N6-H30 86°; C8-C10-C11-N12 48°; C11-N12-O13-H39 177°; hydrogen bond N6-H···O2 2.28 Å; hydrogen bond N17-H···N12 2.20 Å,0.39
4,C1-O2-C3-C4 -107°; C3-C4-C5-N6 176°; C4-C5-N6-H30 65°; C8-C10-C11-N12 21°; C11-N12-O13-H39 179°,1.43
5,C1-O2-C3-C4 -92°; C3-C4-C5-N6 73°; C4-C5-N6-H30 55°; C8-C10-C11-N12 24°; C11-N12-O13-H39 180°,1.51

**O=C(O)/C=C\c1cccc(C(=O)O)c1**

conformer,shape,ΔE (kcal/mol)
1,O1-C2-O3-H15 0°; O1-C2-C4-C5 1°; C4-C5-C6-C7 -31°; C9-C10-C11-O12 -177°; C10-C11-O13-H21 -180°,0.00
2,O1-C2-O3-H15 0°; O1-C2-C4-C5 -4°; C4-C5-C6-C7 146°; C9-C10-C11-O12 -4°; C10-C11-O13-H21 179°,0.39
3,O1-C2-O3-H15 0°; O1-C2-C4-C5 9°; C4-C5-C6-C7 -142°; C9-C10-C11-O12 -175°; C10-C11-O13-H21 180°,0.65
4,O1-C2-O3-H15 2°; O1-C2-C4-C5 -157°; C4-C5-C6-C7 -142°; C9-C10-C11-O12 -2°; C10-C11-O13-H21 180°,1.20
5,O1-C2-O3-H15 -2°; O1-C2-C4-C5 159°; C4-C5-C6-C7 142°; C9-C10-C11-O12 -179°; C10-C11-O13-H21 -180°,1.25